## Conformers (computed, isolated molecules, atoms numbered as in the SMILES, hydrogens last, machine-learned potential, ±0.1 kcal/mol)

### COCC[C@H](Br)OC(C)=O

conformer	shape	relative energy (kcal/mol)
1	C1-O2-C3-C4 -179°; O2-C3-C4-C5 59°; C3-C4-C5-Br6 -177°; C4-C5-O7-C8 -156°; C5-O7-C8-C9 -177°	0.00
2	C1-O2-C3-C4 173°; O2-C3-C4-C5 -74°; C3-C4-C5-Br6 -175°; C4-C5-O7-C8 -98°; C5-O7-C8-C9 174°	1.20
3	C1-O2-C3-C4 72°; O2-C3-C4-C5 55°; C3-C4-C5-Br6 -177°; C4-C5-O7-C8 -156°; C5-O7-C8-C9 -178°	1.26
4	C1-O2-C3-C4 -69°; O2-C3-C4-C5 -52°; C3-C4-C5-Br6 -69°; C4-C5-O7-C8 -88°; C5-O7-C8-C9 -178°	2.33
5	C1-O2-C3-C4 177°; O2-C3-C4-C5 -57°; C3-C4-C5-Br6 -69°; C4-C5-O7-C8 58°; C5-O7-C8-C9 178°	2.46

### COCC[C@H](Br)c1ccc(C#N)cc1

conformer	shape	relative energy (kcal/mol)
1	C1-O2-C3-C4 -178°; O2-C3-C4-C5 55°; C3-C4-C5-Br6 -180°; C4-C5-C7-C8 -113°	0.00
2	C1-O2-C3-C4 178°; O2-C3-C4-C5 -57°; C3-C4-C5-Br6 -65°; C4-C5-C7-C8 -119°	0.23
3	C1-O2-C3-C4 71°; O2-C3-C4-C5 53°; C3-C4-C5-Br6 -175°; C4-C5-C7-C8 -110°	1.47
4	C1-O2-C3-C4 -75°; O2-C3-C4-C5 -55°; C3-C4-C5-Br6 -67°; C4-C5-C7-C8 -122°	2.00
5	C1-O2-C3-C4 -177°; O2-C3-C4-C5 -172°; C3-C4-C5-Br6 -63°; C4-C5-C7-C8 56°	2.01

### COCC[C@H](C)Br

conformer	shape	relative energy (kcal/mol)
1	C1-O2-C3-C4 -177°; O2-C3-C4-C5 60°; C3-C4-C5-C6 -174°	0.00
2	C1-O2-C3-C4 -178°; O2-C3-C4-C5 -56°; C3-C4-C5-C6 -60°	1.00
3	C1-O2-C3-C4 179°; O2-C3-C4-C5 174°; C3-C4-C5-C6 -175°	1.32
4	C1-O2-C3-C4 180°; O2-C3-C4-C5 -78°; C3-C4-C5-C6 55°	1.79
5	C1-O2-C3-C4 79°; O2-C3-C4-C5 59°; C3-C4-C5-C6 -172°	1.81

18
COCC[C@H](C)Br conformer 1, 0.00 kcal/mol
C -0.454 -1.464 -2.493
O 0.145 -0.943 -1.330
C -0.764 -0.911 -0.250
C -0.072 -0.277 0.933
C 0.395 1.145 0.693
C 1.205 1.695 1.845
Br -1.162 2.313 0.406
H -0.805 -2.488 -2.330
H 0.298 -1.465 -3.276
H -1.303 -0.850 -2.807
H -1.083 -1.929 0.002
H -1.655 -0.336 -0.527
H 0.814 -0.871 1.175
H -0.734 -0.302 1.801
H 0.939 1.209 -0.245
H 0.633 1.652 2.771
H 2.107 1.094 1.966
H 1.496 2.727 1.666

18
COCC[C@H](C)Br conformer 2, 1.00 kcal/mol
C -0.508 -1.741 1.980
O 0.103 -1.246 0.811
C -0.839 -0.649 -0.053
C -0.122 -0.177 -1.301
C 1.027 0.767 -0.991
C 0.618 2.032 -0.271
Br 1.881 1.253 -2.691
H -1.001 -0.938 2.537
H 0.272 -2.178 2.596
H -1.251 -2.507 1.741
H -1.335 0.186 0.458
H -1.615 -1.373 -0.325
H -0.840 0.328 -1.950
H 0.261 -1.041 -1.843
H 1.806 0.246 -0.445
H -0.169 2.552 -0.817
H 0.249 1.781 0.725
H 1.464 2.706 -0.159

18
COCC[C@H](C)Br conformer 3, 1.32 kcal/mol
C -0.308 -0.767 -3.112
O 0.173 -0.989 -1.807
C -0.265 0.015 -0.919
C 0.270 -0.318 0.455
C -0.002 0.740 1.503
C 0.648 0.429 2.833
Br -1.940 0.926 1.788
H -1.401 -0.743 -3.131
H 0.043 -1.587 -3.731
H 0.069 0.177 -3.516
H -1.359 0.060 -0.908
H 0.105 0.996 -1.246
H 1.355 -0.432 0.380
H -0.135 -1.276 0.783
H 0.296 1.724 1.146
H 1.730 0.378 2.701
H 0.300 -0.530 3.212
H 0.422 1.196 3.570

18
COCC[C@H](C)Br conformer 4, 1.79 kcal/mol
C 1.332 2.221 0.169
O 0.943 0.898 0.453
C -0.458 0.801 0.618
C -0.825 -0.638 0.914
C -0.853 -1.581 -0.279
C 0.420 -1.648 -1.093
Br -2.344 -1.089 -1.469
H 0.870 2.579 -0.756
H 2.412 2.227 0.056
H 1.051 2.898 0.983
H -0.971 1.156 -0.283
H -0.772 1.439 1.452
H -1.801 -0.661 1.397
H -0.096 -1.030 1.628
H -1.139 -2.573 0.062
H 0.655 -0.684 -1.535
H 1.247 -1.923 -0.437
H 0.330 -2.392 -1.881

### COCC[C@H]([SiH3])Br

conformer	shape	relative energy (kcal/mol)
1	C1-O2-C3-C4 169°; O2-C3-C4-C5 -65°; C3-C4-C5-Si6 50°	0.00
2	C1-O2-C3-C4 -176°; O2-C3-C4-C5 59°; C3-C4-C5-Si6 -176°	0.39
3	C1-O2-C3-C4 -171°; O2-C3-C4-C5 72°; C3-C4-C5-Si6 -54°	1.19
4	C1-O2-C3-C4 179°; O2-C3-C4-C5 -56°; C3-C4-C5-Si6 -63°	1.34
5	C1-O2-C3-C4 -81°; O2-C3-C4-C5 -62°; C3-C4-C5-Si6 50°	1.65

18
COCC[C@H]([SiH3])Br conformer 1, 0.00 kcal/mol
C -0.877 1.978 -1.030
O 0.025 1.204 -0.273
C -0.559 0.722 0.921
C 0.395 -0.292 1.503
C 0.576 -1.526 0.631
Si 0.979 -1.306 -1.205
Br -1.050 -2.641 0.695
H -1.751 1.387 -1.321
H -0.354 2.309 -1.923
H -1.212 2.851 -0.464
H -1.528 0.258 0.705
H -0.724 1.549 1.620
H 0.056 -0.586 2.497
H 1.374 0.181 1.612
H 1.333 -2.173 1.071
H -0.192 -0.886 -1.990
H 2.116 -0.383 -1.375
H 1.392 -2.646 -1.674

18
COCC[C@H]([SiH3])Br conformer 2, 0.39 kcal/mol
C 2.066 -0.947 1.973
O 1.145 -0.886 0.909
C 1.248 0.330 0.202
C 0.171 0.348 -0.860
C -1.238 0.217 -0.303
Si -2.574 0.109 -1.618
Br -1.686 1.781 0.806
H 1.878 -0.151 2.700
H 3.094 -0.856 1.611
H 1.941 -1.911 2.456
H 2.237 0.413 -0.265
H 1.124 1.176 0.887
H 0.338 -0.498 -1.534
H 0.259 1.263 -1.450
H -1.284 -0.621 0.389
H -3.901 0.006 -0.991
H -2.319 -1.089 -2.447
H -2.498 1.313 -2.466

18
COCC[C@H]([SiH3])Br conformer 3, 1.19 kcal/mol
C 2.015 1.398 -0.099
O 1.256 0.227 0.095
C 0.643 -0.216 -1.096
C -0.320 -1.322 -0.722
C -1.539 -0.780 0.012
Si -1.263 0.284 1.552
Br -2.643 -2.303 0.585
H 1.380 2.227 -0.426
H 2.801 1.238 -0.842
H 2.470 1.651 0.855
H 1.401 -0.582 -1.797
H 0.115 0.617 -1.579
H 0.208 -2.034 -0.087
H -0.640 -1.854 -1.619
H -2.184 -0.243 -0.685
H -2.583 0.448 2.191
H -0.777 1.627 1.177
H -0.342 -0.383 2.485

18
COCC[C@H]([SiH3])Br conformer 4, 1.34 kcal/mol
C 1.791 -0.860 1.831
O 1.403 -0.315 0.591
C 0.371 -1.068 -0.005
C -0.003 -0.416 -1.321
C -0.387 1.047 -1.141
Si -1.895 1.395 -0.071
Br -0.802 1.809 -2.904
H 2.172 -1.879 1.712
H 0.950 -0.880 2.531
H 2.577 -0.228 2.233
H 0.703 -2.097 -0.181
H -0.493 -1.112 0.671
H 0.841 -0.484 -2.009
H -0.833 -0.968 -1.765
H 0.471 1.617 -0.793
H -2.183 2.838 -0.088
H -1.645 0.967 1.322
H -3.038 0.634 -0.611

### COCCC[C@H](Br)C(F)(F)F

conformer	shape	relative energy (kcal/mol)
1	C1-O2-C3-C4 180°; O2-C3-C4-C5 62°; C3-C4-C5-C6 -177°; C4-C5-C6-Br7 -66°; C5-C6-C8-F9 -61°	0.00
2	C1-O2-C3-C4 80°; O2-C3-C4-C5 68°; C3-C4-C5-C6 -67°; C4-C5-C6-Br7 -64°; C5-C6-C8-F9 58°	0.56
3	C1-O2-C3-C4 -71°; O2-C3-C4-C5 -45°; C3-C4-C5-C6 -51°; C4-C5-C6-Br7 -59°; C5-C6-C8-F9 59°	0.76
4	C1-O2-C3-C4 180°; O2-C3-C4-C5 177°; C3-C4-C5-C6 -180°; C4-C5-C6-Br7 -68°; C5-C6-C8-F9 57°	1.05
5	C1-O2-C3-C4 -179°; O2-C3-C4-C5 -59°; C3-C4-C5-C6 -170°; C4-C5-C6-Br7 65°; C5-C6-C8-F9 69°	1.14

### COCCC[C@H](Br)C(F)F

conformer	shape	relative energy (kcal/mol)
1	C1-O2-C3-C4 -180°; O2-C3-C4-C5 -53°; C3-C4-C5-C6 -53°; C4-C5-C6-Br7 -59°; C5-C6-C8-F9 -174°	0.00
2	C1-O2-C3-C4 -180°; O2-C3-C4-C5 -63°; C3-C4-C5-C6 -176°; C4-C5-C6-Br7 -65°; C5-C6-C8-F9 -57°	0.53
3	C1-O2-C3-C4 80°; O2-C3-C4-C5 69°; C3-C4-C5-C6 -64°; C4-C5-C6-Br7 -65°; C5-C6-C8-F9 -66°	0.66
4	C1-O2-C3-C4 180°; O2-C3-C4-C5 -72°; C3-C4-C5-C6 60°; C4-C5-C6-Br7 179°; C5-C6-C8-F9 58°	0.88
5	C1-O2-C3-C4 180°; O2-C3-C4-C5 179°; C3-C4-C5-C6 -180°; C4-C5-C6-Br7 -71°; C5-C6-C8-F9 51°	0.94